# Electron affinities of radicals (calculated, isolated molecules, 298.15 K, ±0.03 eV)

{"radical": "CC(C)(C)C1=Cc2cccc(CO)c2[N]1", "anion": "CC(C)(C)c1cc2cccc(CO)c2[n-]1", "electron_affinity_ev": 2.892}